A relaxed molecule: calculated positions (Å); atoms in the order of the SMILES, hydrogens last

NC(=O)C1=CCC[C@@H]1CF:

atom	x (Å)	y (Å)	z (Å)
N1	1.261	-0.966	2.546
C2	1.241	-1.074	1.187
O3	1.844	-1.957	0.599
C4	0.477	-0.046	0.441
C5	-0.070	1.081	0.910
C6	-0.786	1.850	-0.163
C7	-0.312	1.162	-1.458
C8	0.211	-0.225	-1.033
C9	-0.783	-1.337	-1.289
F10	-2.007	-1.022	-0.698
H11	0.565	-0.420	3.017
H12	1.675	-1.731	3.046
H13	-0.027	1.419	1.937
H14	-1.866	1.759	-0.025
H15	-0.545	2.912	-0.142
H16	0.506	1.737	-1.892
H17	-1.103	1.092	-2.202
H18	1.127	-0.501	-1.559
H19	-0.441	-2.279	-0.864
H20	-0.965	-1.456	-2.357